Conformers of C#CC[C@@H]1C[C@H]1c1cccs1 (computed, isolated molecules, atoms numbered as in the SMILES, hydrogens last, ±0.4 kJ/mol)

{"conformer": "1", "shape": "C2-C3-C4-C5 35°; C5-C6-C7-C8 -25°", "delta_e_kj_per_mol": 0.0}
{"conformer": "2", "shape": "C2-C3-C4-C5 150°; C5-C6-C7-C8 -31°", "delta_e_kj_per_mol": 1.5}
{"conformer": "3", "shape": "C2-C3-C4-C5 153°; C5-C6-C7-C8 122°", "delta_e_kj_per_mol": 1.8}
{"conformer": "4", "shape": "C2-C3-C4-C5 -83°; C5-C6-C7-C8 -26°", "delta_e_kj_per_mol": 2.3}
{"conformer": "5", "shape": "C2-C3-C4-C5 -85°; C5-C6-C7-C8 27°", "delta_e_kj_per_mol": 3.6}